# Molecules in contact, calculated (gas phase, best geometry found, against the relaxed molecules far apart, machine-learned potential, ±0.004 eV)

pair: binding energy (eV) | closest contact
- C=CCCC with CN(C)C: 0.132 | H···H 2.60 Å
- CCOCOC with N: 0.140 | O···H 2.16 Å
- N#C[SiH2]CCN with COC: 0.185 | H···H 2.45 Å
- CBr with NO: 0.161 | H···O 2.33 Å
- NC(N)=[NH2+] with CC(=O)O: 0.858 | H···O 1.92 Å
- CCBCN with c1ccsc1: 0.244 | N···H 2.35 Å